Computed bond strengths (isolated molecules, 298.15 K, ±0.02 eV)

**C=CC1CC(N)C(=O)O1**

bond,radicals formed,bond dissociation enthalpy (eV)
C-H,[CH]=CC1CC(N)C(=O)O1 + hydrogen atom ([H]),4.842
C-H,C=[C]C1CC(N)C(=O)O1 + hydrogen atom ([H]),4.749
C-H,C=CC1[CH]C(N)C(=O)O1 + hydrogen atom ([H]),4.364
N-H,C=CC1CC([NH])C(=O)O1 + hydrogen atom ([H]),4.363
C-C,vinyl radical ([CH]=C) + NC1C[CH]OC1=O,4.317
C-H,C=C[C]1CC(N)C(=O)O1 + hydrogen atom ([H]),3.568
C-N,C=CC1C[CH]C(=O)O1 + amino radical ([NH2]),3.546
C-H,C=CC1C[C](N)C(=O)O1 + hydrogen atom ([H]),3.518

**C=CC1CC(S)C(=O)O1**

bond,radicals formed,bond dissociation enthalpy (eV)
C-H,[CH]=CC1CC(S)C(=O)O1 + hydrogen atom ([H]),4.847
C-H,C=[C]C1CC(S)C(=O)O1 + hydrogen atom ([H]),4.767
C-C,vinyl radical ([CH]=C) + O=C1O[CH]CC1S,4.341
C-H,C=CC1[CH]C(S)C(=O)O1 + hydrogen atom ([H]),4.313
S-H,C=CC1CC([S])C(=O)O1 + hydrogen atom ([H]),3.843
C-H,C=CC1C[C](S)C(=O)O1 + hydrogen atom ([H]),3.646
C-H,C=C[C]1CC(S)C(=O)O1 + hydrogen atom ([H]),3.599
C-S,C=CC1C[CH]C(=O)O1 + sulfanyl radical ([SH]),2.978

**CC1CC(C#N)C(=O)O1**

bond,radicals formed,bond dissociation enthalpy (eV)
C-C,CC1C[CH]C(=O)O1 + [C]#N,4.795
C-H,[CH2]C1CC(C#N)C(=O)O1 + hydrogen atom ([H]),4.483
C-H,CC1[CH]C(C#N)C(=O)O1 + hydrogen atom ([H]),4.381
C-H,C[C]1CC(C#N)C(=O)O1 + hydrogen atom ([H]),4.178
C-C,methyl radical ([CH3]) + N#CC1C[CH]OC1=O,3.947
C-H,CC1C[C](C#N)C(=O)O1 + hydrogen atom ([H]),3.837

**CC1CC(C#N)OC1=O**

bond,radicals formed,bond dissociation enthalpy (eV)
C-C,CC1C[CH]OC1=O + [C]#N,4.901
C-H,[CH2]C1CC(C#N)OC1=O + hydrogen atom ([H]),4.449
C-H,CC1[CH]C(C#N)OC1=O + hydrogen atom ([H]),4.387
C-H,C[C]1CC(C#N)OC1=O + hydrogen atom ([H]),3.965
C-H,CC1C[C](C#N)OC1=O + hydrogen atom ([H]),3.871
C-C,methyl radical ([CH3]) + N#CC1C[CH]C(=O)O1,3.747

**CC1CC(C=O)OC1=O**

bond,radicals formed,bond dissociation enthalpy (eV)
C-H,[CH2]C1CC(C=O)OC1=O + hydrogen atom ([H]),4.442
C-H,CC1[CH]C(C=O)OC1=O + hydrogen atom ([H]),4.297
C-H,C[C]1CC(C=O)OC1=O + hydrogen atom ([H]),3.927
C-H,CC1CC([C]=O)OC1=O + hydrogen atom ([H]),3.924
C-C,methyl radical ([CH3]) + O=CC1C[CH]C(=O)O1,3.699
C-H,CC1C[C](C=O)OC1=O + hydrogen atom ([H]),3.626
C-C,CC1C[CH]OC1=O + formyl radical ([CH]=O),3.449

**CC1CC(CN)C(=O)O1**

bond,radicals formed,bond dissociation enthalpy (eV)
C-H,[CH2]C1CC(CN)C(=O)O1 + hydrogen atom ([H]),4.472
N-H,CC1CC(C[NH])C(=O)O1 + hydrogen atom ([H]),4.375
C-H,CC1[CH]C(CN)C(=O)O1 + hydrogen atom ([H]),4.353
C-H,C[C]1CC(CN)C(=O)O1 + hydrogen atom ([H]),4.165
C-H,CC1C[C](CN)C(=O)O1 + hydrogen atom ([H]),4.068
C-H,CC1CC([CH]N)C(=O)O1 + hydrogen atom ([H]),3.975
C-C,methyl radical ([CH3]) + NCC1C[CH]OC1=O,3.915
C-N,[CH2]C1CC(C)OC1=O + amino radical ([NH2]),3.809
C-C,CC1C[CH]C(=O)O1 + [CH2]N,3.451